Conformers, calculated (isolated molecules, atoms numbered as in the SMILES, hydrogens last, machine-learned potential, ±0.4 kJ/mol)

**C#C[C@H]1CC[C@](C)(Sc2nnns2)[C@H](S(C)(=O)=O)C1(OC)OC**

| conformer | shape | energy above the lowest (kJ/mol) |
| --- | --- | --- |
| 1 | C5-C6-S8-C9 -169°; C6-S8-C9-N10 -1°; C6-C14-S15-C16 149°; C14-C19-O20-C21 -177°; C14-C19-O22-C23 -62°; C2 on C3 equatorial; C7 on C6 axial; S8 on C6 equatorial; S15 on C14 axial; O20 on C19 equatorial; O22 on C19 axial | 0.0 |
| 2 | C5-C6-S8-C9 64°; C6-S8-C9-N10 -12°; C6-C14-S15-C16 -170°; C14-C19-O20-C21 171°; C14-C19-O22-C23 73°; C2 on C3 axial; C7 on C6 equatorial; S8 on C6 axial; S15 on C14 equatorial; O20 on C19 equatorial; O22 on C19 axial | 1.4 |
| 3 | C5-C6-S8-C9 83°; C6-S8-C9-N10 -46°; C6-C14-S15-C16 -97°; C14-C19-O20-C21 72°; C14-C19-O22-C23 -179°; C2 on C3 axial; C7 on C6 equatorial; S8 on C6 axial; S15 on C14 equatorial; O20 on C19 equatorial; O22 on C19 axial | 2.3 |
| 4 | C5-C6-S8-C9 99°; C6-S8-C9-N10 -75°; C6-C14-S15-C16 -98°; C14-C19-O20-C21 180°; C14-C19-O22-C23 72°; C2 on C3 axial; C7 on C6 equatorial; S8 on C6 axial; S15 on C14 equatorial; O20 on C19 axial; O22 on C19 equatorial | 3.2 |
| 5 | C5-C6-S8-C9 -180°; C6-S8-C9-N10 -2°; C6-C14-S15-C16 -163°; C14-C19-O20-C21 68°; C14-C19-O22-C23 179°; C2 on C3 equatorial; C7 on C6 axial; S8 on C6 equatorial; S15 on C14 axial; O20 on C19 equatorial; O22 on C19 axial | 5.1 |

**C#C[C@H]1CC[C@@](C)(Sc2nnns2)[C@H](S(C)(=O)=O)C1(OC)OC**

| conformer | shape | energy above the lowest (kJ/mol) |
| --- | --- | --- |
| 1 | C5-C6-S8-C9 63°; C6-S8-C9-N10 9°; C6-C14-S15-C16 -99°; C14-C19-O20-C21 69°; C14-C19-O22-C23 177°; C2 on C3 axial; C7 on C6 axial; S8 on C6 equatorial; S15 on C14 equatorial; O20 on C19 equatorial; O22 on C19 axial | 0.0 |
| 2 | C5-C6-S8-C9 91°; C6-S8-C9-N10 -85°; C6-C14-S15-C16 160°; C14-C19-O20-C21 170°; C14-C19-O22-C23 78° | 15.0 |
| 3 | C5-C6-S8-C9 -150°; C6-S8-C9-N10 -152°; C6-C14-S15-C16 -97°; C14-C19-O20-C21 71°; C14-C19-O22-C23 178°; C2 on C3 axial; C7 on C6 axial; S8 on C6 equatorial; S15 on C14 equatorial; O20 on C19 equatorial; O22 on C19 axial | 20.9 |
| 4 | C5-C6-S8-C9 -71°; C6-S8-C9-N10 36°; C6-C14-S15-C16 -178°; C14-C19-O20-C21 143°; C14-C19-O22-C23 153°; C2 on C3 equatorial; C7 on C6 equatorial; S8 on C6 axial; S15 on C14 axial; O20 on C19 equatorial; O22 on C19 axial | 21.9 |
| 5 | C5-C6-S8-C9 -71°; C6-S8-C9-N10 37°; C6-C14-S15-C16 -95°; C14-C19-O20-C21 170°; C14-C19-O22-C23 75°; C2 on C3 equatorial; C7 on C6 equatorial; S8 on C6 axial; S15 on C14 axial; O20 on C19 axial; O22 on C19 equatorial | 23.8 |

**C#C[C@H]1CC[C@@](C)(Sc2nnns2)[C@@H](S(C)(=O)=O)C1(OC)OC**

| conformer | shape | energy above the lowest (kJ/mol) |
| --- | --- | --- |
| 1 | C5-C6-S8-C9 180°; C6-S8-C9-N10 3°; C6-C14-S15-C16 162°; C14-C19-O20-C21 -180°; C14-C19-O22-C23 62°; C2 on C3 axial; C7 on C6 axial; S8 on C6 equatorial; S15 on C14 axial; O20 on C19 equatorial; O22 on C19 axial | 0.0 |
| 2 | C5-C6-S8-C9 37°; C6-S8-C9-N10 -47°; C6-C14-S15-C16 97°; C14-C19-O20-C21 -73°; C14-C19-O22-C23 -179°; C2 on C3 equatorial; C7 on C6 equatorial; S8 on C6 axial; S15 on C14 equatorial; O20 on C19 equatorial; O22 on C19 axial | 7.8 |
| 3 | C5-C6-S8-C9 -161°; C6-S8-C9-N10 -120°; C6-C14-S15-C16 100°; C14-C19-O20-C21 -73°; C14-C19-O22-C23 -175°; C2 on C3 equatorial; C7 on C6 equatorial; S8 on C6 axial; S15 on C14 equatorial; O20 on C19 equatorial; O22 on C19 axial | 13.9 |
| 4 | C5-C6-S8-C9 -180°; C6-S8-C9-N10 2°; C6-C14-S15-C16 159°; C14-C19-O20-C21 -68°; C14-C19-O22-C23 -178°; C2 on C3 axial; C7 on C6 axial; S8 on C6 equatorial; S15 on C14 axial; O20 on C19 equatorial; O22 on C19 axial | 14.1 |
| 5 | C5-C6-S8-C9 -164°; C6-S8-C9-N10 -32°; C6-C14-S15-C16 -89°; C14-C19-O20-C21 -58°; C14-C19-O22-C23 -180°; C2 on C3 axial; C7 on C6 axial; S8 on C6 equatorial; S15 on C14 axial; O20 on C19 equatorial; O22 on C19 axial | 21.8 |

**C#C[C@H]1C=CCC[C@H]1O**

| conformer | shape | energy above the lowest (kJ/mol) |
| --- | --- | --- |
| 1 | C7-C8-O9-H19 71° | 0.0 |
| 2 | C7-C8-O9-H19 170° | 0.3 |
| 3 | C7-C8-O9-H19 77° | 8.7 |
| 4 | C7-C8-O9-H19 170° | 9.9 |
| 5 | C7-C8-O9-H19 -65° | 15.5 |

19
C#C[C@H]1C=CCC[C@H]1O conformer 1, 0.0 kJ/mol
C 2.23 -1.86 0.75
C 1.72 -0.93 0.17
C 1.07 0.21 -0.48
C 0.19 -0.24 -1.61
C -1.14 -0.25 -1.54
C -1.91 0.17 -0.33
C -1.02 0.29 0.90
C 0.27 1.02 0.55
O 1.04 1.34 1.69
H 2.69 -2.68 1.24
H 1.86 0.86 -0.87
H 0.69 -0.58 -2.51
H -1.71 -0.57 -2.41
H -2.72 -0.54 -0.14
H -2.40 1.13 -0.53
H -0.76 -0.71 1.27
H -1.52 0.82 1.71
H 0.02 1.98 0.09
H 1.41 0.52 2.03

19
C#C[C@H]1C=CCC[C@H]1O conformer 2, 0.3 kJ/mol
C -2.16 -0.19 2.56
C -1.34 -0.48 1.72
C -0.33 -0.75 0.70
C -0.96 -0.91 -0.67
C -0.43 -0.39 -1.77
C 0.84 0.41 -1.79
C 1.64 0.23 -0.50
C 0.74 0.36 0.72
O 0.16 1.65 0.67
H -2.88 0.03 3.31
H 0.17 -1.69 0.97
H -1.88 -1.47 -0.72
H -0.94 -0.53 -2.72
H 1.45 0.13 -2.64
H 0.59 1.47 -1.92
H 2.43 0.97 -0.43
H 2.09 -0.76 -0.48
H 1.32 0.25 1.63
H -0.53 1.69 1.34

19
C#C[C@H]1C=CCC[C@H]1O conformer 3, 8.7 kJ/mol
C 3.03 0.79 -1.48
C 1.87 0.63 -1.21
C 0.45 0.42 -0.90
C 0.10 -1.05 -0.94
C -0.79 -1.60 -0.11
C -1.55 -0.83 0.93
C -1.38 0.68 0.76
C 0.06 1.03 0.46
O 0.93 0.61 1.49
H 4.06 0.94 -1.70
H -0.13 0.94 -1.67
H 0.61 -1.66 -1.67
H -0.98 -2.67 -0.19
H -2.61 -1.10 0.89
H -1.21 -1.14 1.92
H -1.70 1.20 1.67
H -2.01 1.03 -0.06
H 0.19 2.11 0.40
H 1.06 -0.34 1.40

19
C#C[C@H]1C=CCC[C@H]1O conformer 4, 9.9 kJ/mol
C -1.52 1.87 1.88
C -0.59 1.42 1.26
C 0.55 0.87 0.52
C 1.03 -0.41 1.16
C 0.82 -1.62 0.63
C 0.07 -1.85 -0.65
C -0.68 -0.60 -1.10
C 0.21 0.61 -0.96
O -0.45 1.71 -1.57
H -2.34 2.26 2.43
H 1.36 1.60 0.56
H 1.56 -0.32 2.10
H 1.21 -2.49 1.14
H -0.63 -2.68 -0.52
H 0.77 -2.17 -1.42
H -1.00 -0.69 -2.13
H -1.57 -0.44 -0.48
H 1.16 0.41 -1.47
H 0.03 2.51 -1.36

**CC(=O)/C(=N/O)c1nccc2c1[C@H](C#Cc1cccnc1)[C@H](Cl)O2**

| conformer | shape | energy above the lowest (kJ/mol) |
| --- | --- | --- |
| 1 | C1-C2-C4-N5 0°; C4-N5-O6-H28 180°; C2-C4-C7-N8 119° | 0.0 |
| 2 | C1-C2-C4-N5 -11°; C4-N5-O6-H28 -178°; C2-C4-C7-N8 -71° | 0.6 |
| 3 | C1-C2-C4-N5 -12°; C4-N5-O6-H28 -178°; C2-C4-C7-N8 -68° | 3.4 |
| 4 | C1-C2-C4-N5 -11°; C4-N5-O6-H28 -178°; C2-C4-C7-N8 -67° | 3.6 |

**CC(=O)/C(=N\O)c1nccc2c1[C@H](C#Cc1cccnc1)[C@H](Cl)O2**

| conformer | shape | energy above the lowest (kJ/mol) |
| --- | --- | --- |
| 1 | C1-C2-C4-N5 -84°; C4-N5-O6-H28 -178°; C2-C4-C7-N8 -37° | 0.0 |
| 2 | C1-C2-C4-N5 -83°; C4-N5-O6-H28 -178°; C2-C4-C7-N8 -38° | 4.4 |
| 3 | C1-C2-C4-N5 -77°; C4-N5-O6-H28 179°; C2-C4-C7-N8 -35° | 8.1 |